Computed geometry (isolated molecules, Å, at the energy minimum)

C[C@@H]([C@H]1CCN(C)CO1)C1(NC(=O)c2nocc2CCO)CC1, C16H25N3O4:

48
C[C@@H]([C@H]1CCN(C)CO1)C1(NC(=O)c2nocc2CCO)CC1 C16H25N3O4
N -0.258 1.065 -1.586
H 1.450 -2.045 1.887
C 2.407 0.751 0.016
H 2.458 0.972 -1.051
C -1.219 1.773 0.585
O 1.097 1.212 2.608
H -2.142 1.857 0.032
H -1.798 -2.738 -3.087
C -2.364 -2.312 -3.915
C 1.000 0.293 0.390
C -0.029 1.267 -0.178
H -4.200 -3.116 -3.163
C -1.567 -0.534 -5.587
C 0.834 0.017 1.876
C -1.139 -0.004 -3.534
H 2.203 -1.984 4.327
H 3.658 -0.336 5.187
O -1.466 -0.838 -1.334
C -3.822 -2.143 -3.492
H 1.017 1.975 4.474
H 3.147 1.350 5.270
C 1.517 -1.252 3.902
C -1.725 -1.029 -4.335
H -1.828 -0.907 -6.561
C 1.716 -1.114 2.392
H 0.795 -0.664 -0.096
H 0.115 1.713 -2.262
H 0.562 3.008 1.040
H -0.213 -0.272 2.053
C 0.853 1.010 3.999
H -0.191 0.702 4.129
H 2.676 1.650 0.567
H 3.543 0.631 3.703
O -4.002 -1.166 -2.494
H -2.325 -3.024 -4.741
H 2.761 -0.900 2.170
H -3.246 -1.206 -1.893
C -0.090 2.708 0.236
C 3.084 0.437 4.679
N 1.692 0.019 4.602
N -0.682 0.990 -4.257
C -0.977 0.031 -2.051
H 3.151 -0.017 0.225
H -0.259 3.439 -0.541
H -1.320 1.491 1.620
O -0.953 0.665 -5.566
H 0.500 -1.599 4.101
H -4.419 -1.826 -4.349

Rotational constants (GHz): 0.581, 0.114, 0.107

CS[C@@H]1C[C@@H](C#N)[C@H](C#CNC(C)=O)[C@@H](C)[C@H]1S(C)(=O)=O, C14H20N2O3S2:

41
CS[C@@H]1C[C@@H](C#N)[C@H](C#CNC(C)=O)[C@@H](C)[C@H]1S(C)(=O)=O C14H20N2O3S2
H 1.837 -0.745 4.232
H 0.999 1.812 1.427
C 2.012 -0.233 -0.183
C 0.650 -0.851 -2.270
N -4.128 -1.222 -1.290
C 2.505 -1.419 3.703
H -4.271 -2.156 -1.638
C -5.088 0.895 -0.519
H 0.684 0.120 -2.761
C -2.883 -0.802 -0.992
C -1.792 -0.362 -0.723
H 0.806 0.853 2.886
H -0.675 -0.729 1.679
C -0.505 0.272 1.275
N -2.488 1.789 2.073
H -0.379 1.178 -0.674
C -1.612 1.117 1.727
H -0.264 -1.350 -2.583
H 3.507 -0.999 3.660
C -5.289 -0.484 -1.072
O 1.580 2.155 -1.311
C 0.831 0.797 1.798
C 1.980 -0.099 1.345
C 0.661 -0.702 -0.753
H 2.916 0.359 -3.035
C -0.510 0.174 -0.266
H 2.537 -2.367 4.234
H -4.580 0.857 0.444
H 2.925 0.328 1.675
H 0.512 -1.698 -0.322
C 3.577 0.815 -2.306
S 1.899 -1.779 2.045
H -6.060 1.363 -0.412
S 2.664 1.316 -0.878
O -6.361 -0.978 -1.336
H 3.997 1.739 -2.699
H 1.495 -1.454 -2.606
H -4.460 1.482 -1.187
H 2.779 -0.966 -0.446
O 3.620 1.831 0.061
H 4.372 0.141 -2.003

Rotational constants (GHz): 0.394, 0.149, 0.132

C#C[C@@H]1C[C@@H]2CC[C@@H]3NCS[C@]23O[C@H]1NC(C)=O, C13H18N2O2S:

36
C#C[C@@H]1C[C@@H]2CC[C@@H]3NCS[C@]23O[C@H]1NC(C)=O C13H18N2O2S
C 1.404 -0.524 -1.536
C -3.114 0.629 -0.685
H -1.872 -2.081 0.653
O 1.755 1.277 4.217
C 0.128 -1.278 -1.244
H -3.518 0.397 -1.667
H 0.116 3.052 3.565
H -1.049 -0.819 -2.990
H 5.081 1.938 -0.697
H 2.408 -1.196 0.243
C 3.277 0.604 -0.371
N -3.162 -0.526 0.171
H -3.082 -0.227 1.136
H 0.397 -2.193 -0.698
H -2.167 -3.129 -1.387
C 4.233 1.316 -0.551
H -3.661 1.463 -0.257
C 0.388 2.496 2.675
H 2.083 -1.089 -2.175
C -2.119 -2.051 -1.530
C 2.098 -0.239 -0.189
H 0.870 3.165 1.963
C -2.014 -1.356 -0.147
H 0.863 1.409 0.451
H 1.182 0.419 -2.042
C -0.739 -0.503 -0.265
H -0.490 -2.493 -2.949
N 1.744 0.537 2.093
O -0.070 -0.348 0.965
H 2.294 -0.238 2.429
C -0.854 -1.670 -2.337
C 1.134 0.416 0.819
C 1.335 1.397 3.084
H -0.503 2.088 2.199
S -1.338 1.113 -0.911
H -3.037 -1.758 -2.034

Rotational constants (GHz): 0.585, 0.311, 0.244

C#Cc1cnc2c(c1)[C@@H](C(=O)N(C=O)C(F)F)CCN2, C13H11F2N3O2:

31
C#Cc1cnc2c(c1)[C@@H](C(=O)N(C=O)C(F)F)CCN2 C13H11F2N3O2
H -2.090 -2.957 -1.360
C -0.352 0.812 2.950
C 2.954 0.124 -2.488
H -1.884 -3.068 1.037
C -1.352 -2.318 -0.879
H -0.364 -2.760 -1.033
C -1.403 -0.929 -1.495
C -0.616 -0.065 0.723
C 0.409 2.702 4.620
C 0.979 -0.318 -1.145
C -0.908 -0.381 3.415
H 0.717 3.462 5.294
H -2.414 -0.533 -1.398
C 0.059 1.836 3.854
H -1.164 -0.978 -2.557
H 3.299 -0.768 -1.965
H 0.219 1.855 1.155
C -1.184 -1.215 1.304
O 1.544 -1.277 -0.678
C -0.212 0.950 1.565
N -1.678 -2.225 0.529
F 0.826 2.595 -1.794
C 1.100 1.645 -2.720
C -0.449 0.040 -0.773
O 3.596 0.744 -3.295
H -1.025 -0.537 4.479
N 1.646 0.480 -2.111
F -0.068 1.363 -3.343
H -0.680 1.054 -1.081
N -1.319 -1.368 2.627
H 1.814 2.034 -3.437

Rotational constants (GHz): 0.503, 0.241, 0.195